# Computed bond strengths (isolated molecules, 298.15 K, some bonds left out, ±0.02 eV)

## NC(O)(Br)CCCO

bond,radicals formed,bond dissociation enthalpy (eV)
C-N,[NH2] (amino radical) + OCCC[C](O)Br,4.105
C-O,N[C](Br)CCCO + [OH] (hydroxyl radical),4.379
C-Br,N[C](O)CCCO + [Br] (bromine atom),3.154
C-C,N[C](O)Br + [CH2]CCO,3.968
C-C,[CH2]CC(N)(O)Br + [CH2]O,3.964
C-O,[CH2]CCC(N)(O)Br + [OH] (hydroxyl radical),4.289
C-H,NC(O)(Br)C[CH]CO + [H] (hydrogen atom),4.280
C-H,NC(O)(Br)CC[CH]O + [H] (hydrogen atom),4.173
O-H,NC(O)(Br)CCC[O] + [H] (hydrogen atom),4.729

## COC(C)=NO

bond,radicals formed,bond dissociation enthalpy (eV)
C-O,[CH3] (methyl radical) + CC([O])=NO,2.484
C-O,C[O] (methoxy radical) + C[C]=NO,4.302
C-C,CO[C]=NO + [CH3] (methyl radical),4.487
N-O,COC(C)=[N] + [OH] (hydroxyl radical),2.716
C-H,[CH2]OC(C)=NO + [H] (hydrogen atom),4.313
C-H,[CH2]C(=NO)OC + [H] (hydrogen atom),4.050
O-H,COC(C)=N[O] + [H] (hydrogen atom),3.865

## CSCSCC(C)=O

bond,radicals formed,bond dissociation enthalpy (eV)
C-S,[CH3] (methyl radical) + CC(=O)CSC[S],3.254
C-S,C[S] + [CH2]SCC(C)=O,2.924
C-S,[CH2]SC + CC(=O)C[S],2.986
C-S,CSC[S] + [CH2]C(C)=O,2.993
C-C,[CH2]SCSC + C[C]=O (acetyl radical),3.344
C-C,CSCSC[C]=O + [CH3] (methyl radical),3.677
C-H,[CH2]SCSCC(C)=O + [H] (hydrogen atom),4.099
C-H,CS[CH]SCC(C)=O + [H] (hydrogen atom),3.931
C-H,CSCS[CH]C(C)=O + [H] (hydrogen atom),3.785
C-H,[CH2]C(=O)CSCSC + [H] (hydrogen atom),4.173